# Electron affinities of radicals, calculated (isolated molecules, 298.15 K, machine-learned potential, ±2 kJ/mol)

radical	anion	electron affinity (kJ/mol)
N#C[CH]C(O)(O)Cc1ccc(Cl)cc1	N#C[CH-]C(O)(O)Cc1ccc(Cl)cc1	219
N#CCC([O])(O)Cc1ccc(Cl)cc1	N#CCC([O-])(O)Cc1ccc(Cl)cc1	329